**Bond dissociation enthalpy by substituent, calculated (isolated molecules, 298.15 K, ±0.6 kcal/mol)**

{"substituent": "carboxy", "molecule": "CC(=O)Nc1cccc(C(=O)O)c1", "product": "CC(=O)Nc1[c]ccc(C(=O)O)c1 + [H]", "bond_dissociation_enthalpy_kcal_per_mol": 113.4}
{"substituent": "ethynyl", "molecule": "C#Cc1cccc(NC(C)=O)c1", "product": "C#Cc1cc[c]c(NC(C)=O)c1 + [H]", "bond_dissociation_enthalpy_kcal_per_mol": 113.6}
{"substituent": "formyl", "molecule": "CC(=O)Nc1cccc(C=O)c1", "product": "CC(=O)Nc1[c]ccc(C=O)c1 + [H]", "bond_dissociation_enthalpy_kcal_per_mol": 113.3}
{"substituent": "cyclopropyl", "molecule": "CC(=O)Nc1cccc(C2CC2)c1", "product": "CC(=O)Nc1[c]ccc(C2CC2)c1 + [H]", "bond_dissociation_enthalpy_kcal_per_mol": 113.4}
{"substituent": "hydroxy", "molecule": "CC(=O)Nc1cccc(O)c1", "product": "CC(=O)Nc1[c]ccc(O)c1 + [H]", "bond_dissociation_enthalpy_kcal_per_mol": 114.1}
{"substituent": "methylsulfonyl", "molecule": "CC(=O)Nc1cccc(S(C)(=O)=O)c1", "product": "CC(=O)Nc1[c]ccc(S(C)(=O)=O)c1 + [H]", "bond_dissociation_enthalpy_kcal_per_mol": 113.5}
{"substituent": "acetoxy", "molecule": "CC(=O)Nc1cccc(OC(C)=O)c1", "product": "CC(=O)Nc1[c]ccc(OC(C)=O)c1 + [H]", "bond_dissociation_enthalpy_kcal_per_mol": 113.7}
{"substituent": "isopropyl", "molecule": "CC(=O)Nc1cccc(C(C)C)c1", "product": "CC(=O)Nc1[c]ccc(C(C)C)c1 + [H]", "bond_dissociation_enthalpy_kcal_per_mol": 113.1}

{"substituent": "bromo", "molecule": "C=CN1CCC(Br)CC1", "product": "C=CN1[CH]CC(Br)CC1 + [H]", "bond_dissociation_enthalpy_kcal_per_mol": 92.5}
{"substituent": "methyl", "molecule": "C=CN1CCC(C)CC1", "product": "C=CN1[CH]CC(C)CC1 + [H]", "bond_dissociation_enthalpy_kcal_per_mol": 91.8}
{"substituent": "formyl", "molecule": "C=CN1CCC(C=O)CC1", "product": "C=CN1[CH]CC(C=O)CC1 + [H]", "bond_dissociation_enthalpy_kcal_per_mol": 91.1}
{"substituent": "carbamoyl", "molecule": "C=CN1CCC(C(N)=O)CC1", "product": "C=CN1[CH]CC(C(N)=O)CC1 + [H]", "bond_dissociation_enthalpy_kcal_per_mol": 93.7}
{"substituent": "carboxy", "molecule": "C=CN1CCC(C(=O)O)CC1", "product": "C=CN1[CH]CC(C(=O)O)CC1 + [H]", "bond_dissociation_enthalpy_kcal_per_mol": 91.3}
{"substituent": "methylsulfonyl", "molecule": "C=CN1CCC(S(C)(=O)=O)CC1", "product": "C=CN1[CH]CC(S(C)(=O)=O)CC1 + [H]", "bond_dissociation_enthalpy_kcal_per_mol": 91.5}
{"substituent": "phenyl", "molecule": "C=CN1CCC(c2ccccc2)CC1", "product": "C=CN1[CH]CC(c2ccccc2)CC1 + [H]", "bond_dissociation_enthalpy_kcal_per_mol": 91.2}
{"substituent": "amino", "molecule": "C=CN1CCC(N)CC1", "product": "C=CN1[CH]CC(N)CC1 + [H]", "bond_dissociation_enthalpy_kcal_per_mol": 91.1}

{"substituent": "ethynyl", "molecule": "C#CCNC(=O)c1cccc(C(N)=O)c1", "product": "C#C[CH2] + [NH]C(=O)c1cccc(C(N)=O)c1", "bond_dissociation_enthalpy_kcal_per_mol": 81.6}
{"substituent": "trifluoromethyl", "molecule": "NC(=O)c1cccc(C(=O)NCC(F)(F)F)c1", "product": "[NH]C(=O)c1cccc(C(N)=O)c1 + [CH2]C(F)(F)F", "bond_dissociation_enthalpy_kcal_per_mol": 95.7}
{"substituent": "formyl", "molecule": "NC(=O)c1cccc(C(=O)NCC=O)c1", "product": "[NH]C(=O)c1cccc(C(N)=O)c1 + [CH2]C=O", "bond_dissociation_enthalpy_kcal_per_mol": 88.9}
{"substituent": "hydroxy", "molecule": "NC(=O)c1cccc(C(=O)NCO)c1", "product": "[NH]C(=O)c1cccc(C(N)=O)c1 + [CH2]O", "bond_dissociation_enthalpy_kcal_per_mol": 97.2}
{"substituent": "hydroxymethyl", "molecule": "NC(=O)c1cccc(C(=O)NCCO)c1", "product": "[NH]C(=O)c1cccc(C(N)=O)c1 + [CH2]CO", "bond_dissociation_enthalpy_kcal_per_mol": 97.3}
{"substituent": "acetamido", "molecule": "CC(=O)NCNC(=O)c1cccc(C(N)=O)c1", "product": "[CH2]NC(C)=O + [NH]C(=O)c1cccc(C(N)=O)c1", "bond_dissociation_enthalpy_kcal_per_mol": 92.9}
{"substituent": "mercapto", "molecule": "NC(=O)c1cccc(C(=O)NCS)c1", "product": "[NH]C(=O)c1cccc(C(N)=O)c1 + [CH2]S", "bond_dissociation_enthalpy_kcal_per_mol": 89.6}
{"substituent": "bromo", "molecule": "NC(=O)c1cccc(C(=O)NCBr)c1", "product": "[NH]C(=O)c1cccc(C(N)=O)c1 + [CH2]Br", "bond_dissociation_enthalpy_kcal_per_mol": 94.6}